Geometry, computed (isolated molecules, Å, at the energy minimum)

CC(C)(COC(=O)O)[C@@H](CC#Cc1cnccn1)[C@H]1NCN[C@@H]1Cl, C16H21ClN4O3

45
C16H21ClN4O3
C 1.015 -0.456 -0.572
C -0.949 -1.789 -1.399
H -5.701 4.034 2.688
C 3.992 1.134 0.636
Cl 4.718 -1.924 -0.369
H -1.336 -1.977 -0.399
H 0.858 -3.197 0.127
H 0.698 -0.514 -3.262
H 0.718 -3.827 -1.507
C -2.633 -0.162 -1.302
C 0.573 -1.676 -1.426
H 2.209 -3.047 -1.007
N -3.700 2.203 0.713
O -2.882 1.084 -1.682
C -0.684 0.415 1.101
H 2.786 -1.870 0.952
H -2.131 2.232 3.678
H 4.900 1.069 0.030
H 0.600 0.418 -1.079
C 3.326 -1.054 0.486
H 4.045 2.008 1.281
N 2.832 1.181 -0.229
C -2.764 1.944 1.639
O -3.298 -0.820 -0.545
H 2.058 1.562 0.303
H 1.246 -0.164 1.576
H 0.559 -2.256 -3.505
C -1.633 1.137 1.302
C 0.461 -0.466 0.879
C -4.736 2.945 1.101
H 2.092 -1.573 -2.991
C -2.893 2.447 2.942
H 4.567 -0.400 1.968
O -1.499 -0.564 -1.888
H -1.270 -2.606 -2.046
C 2.530 -0.223 -0.558
H 0.174 -1.477 1.174
C 1.013 -1.485 -2.881
C 1.125 -3.007 -0.914
N -3.926 3.189 3.325
H -5.494 3.152 0.357
H -3.432 1.478 -0.970
C -4.851 3.434 2.394
H 2.942 -0.439 -1.539
N 3.777 -0.090 1.420

Rotational constants (GHz): 0.395, 0.120, 0.100

CC(C)(COC(=O)O)[C@@H](CC#Cc1cnccn1)[C@H]1NCN[C@H]1Cl, C16H21ClN4O3

45
C16H21ClN4O3
N 0.127 -2.953 0.723
H 3.051 3.351 -0.265
C 3.253 0.687 -1.001
N -5.632 -1.249 -0.482
H 2.877 0.665 -2.024
C 0.934 -0.886 -0.009
H 3.797 1.923 1.306
H -6.142 -0.902 -3.783
H 1.227 -1.249 -1.005
H -0.002 2.151 -1.364
H 2.115 -3.362 0.103
C -6.245 -1.294 -1.667
H 0.394 1.560 4.708
H 4.187 1.253 -1.012
C 0.072 1.066 -1.337
H -3.869 -0.710 0.461
C 2.111 2.836 -0.469
C 1.532 1.327 3.273
C -5.627 -0.855 -2.832
H 3.469 -0.330 -0.681
H -0.193 -3.706 0.136
C 2.247 1.361 -0.065
H 3.077 0.350 1.689
H 1.694 -1.096 1.866
C -4.397 -0.757 -0.483
C 2.871 1.350 1.332
Cl -1.259 -0.866 1.708
H -1.082 -1.728 -0.471
H 0.630 0.769 -2.229
H 1.886 -3.327 1.865
H -7.250 -1.692 -1.687
O 2.016 2.039 2.268
C 0.859 0.646 -0.075
C -3.770 -0.316 -1.657
O 0.748 2.118 4.008
C -0.349 -1.680 0.323
N 1.896 -1.457 0.936
H 1.327 3.338 0.097
C -2.433 0.188 -1.599
H 1.908 2.949 -1.533
H 0.299 1.005 0.791
N -4.389 -0.365 -2.845
C -1.291 0.557 -1.455
O 1.742 0.164 3.512
C 1.585 -2.872 0.924

Rotational constants (GHz): 0.365, 0.124, 0.119

BCP(C)C, C3H10BP

15
C3H10BP
P 0.552 -0.643 0.365
H -0.367 0.004 2.510
B -1.346 -1.069 -1.565
H 1.377 1.672 0.408
H -2.455 -0.784 -1.235
C 1.812 0.680 0.546
H 2.603 0.532 -0.188
H -1.638 -0.566 1.431
H 2.255 0.619 1.540
H -0.984 1.071 1.232
C -0.161 -0.114 -1.280
H 0.662 -0.250 -1.984
C -0.734 0.039 1.485
H -1.151 -2.135 -2.058
H -0.424 0.943 -1.207

Rotational constants (GHz): 5.645, 2.951, 2.310

CO[C@@H]1CCCN[C@@H](S(N)(=O)=O)[C@@H](Cl)C1, C8H17ClN2O3S

32
C8H17ClN2O3S
H -1.374 1.463 -2.266
H -0.864 -0.934 4.099
H 1.487 -0.579 -1.255
H 2.672 -0.208 0.806
H 2.498 1.546 0.673
N 0.063 -0.986 3.700
H 0.639 2.337 -1.036
C 0.614 1.372 -1.546
H -1.249 -0.119 -3.886
H 2.648 0.684 -1.525
H -1.277 1.981 0.271
C -1.630 1.070 -0.208
C -1.560 -0.065 0.808
C -0.654 -0.755 -3.223
H 0.158 -1.021 0.142
O -0.970 -0.502 -1.871
O 1.422 -2.285 2.139
Cl -2.362 0.521 2.312
H 0.902 0.805 2.239
C -0.847 0.867 -1.511
N 0.757 0.624 1.256
C 1.717 0.458 -1.003
H -2.683 1.206 -0.453
S 0.083 -1.796 2.269
H 0.405 -0.586 -3.433
H -2.139 -0.927 0.493
C 1.997 0.595 0.490
H 0.751 -1.384 4.325
H -0.891 -1.796 -3.416
O -1.037 -2.676 2.154
H 0.844 1.578 -2.593
C -0.120 -0.487 1.052

Rotational constants (GHz): 0.680, 0.388, 0.334

O=C(O[C@@H]1CC[C@@H]2CCCC[C@@]23NCC[C@@H]3O1)[C@H]1CCCN1, C17H28N2O3

50
C17H28N2O3
H 1.971 -2.834 -1.551
H -0.117 -3.132 -0.406
C 1.463 0.867 3.175
H 2.153 -1.594 -2.771
C -0.508 -0.095 4.082
H 2.304 -1.169 0.250
H -2.009 -0.498 -2.479
H 0.719 -1.066 2.594
C 0.278 -1.504 -1.712
H 1.457 -1.060 4.203
H 0.411 0.662 0.077
H 2.789 1.183 -0.253
H -0.193 -2.025 -2.552
H 2.672 0.884 -1.971
C -0.919 1.136 3.253
H 1.296 0.325 -3.529
N 0.303 0.313 -3.344
H -0.535 1.679 -4.703
H 0.572 1.908 -1.128
H 0.311 2.459 -3.367
H 3.638 -1.098 -0.882
H 0.431 2.616 2.749
C 0.003 -0.014 -1.941
H 1.881 1.321 4.081
C -2.263 -0.483 0.208
H -1.399 1.893 3.873
O -3.016 1.303 2.072
H -0.398 0.203 5.125
H -1.243 -0.895 4.035
C 1.787 -1.777 -1.757
C -1.499 0.315 -1.957
C 2.569 -0.904 -0.777
H -2.373 -2.136 -1.142
C -0.322 -2.058 -0.420
H -2.505 1.616 -3.380
H -1.632 2.445 -2.098
H -3.304 -0.483 0.528
C -1.931 0.794 2.175
C -1.827 -1.867 -0.236
H 0.185 -1.640 0.449
C -1.598 1.599 -2.782
H 2.256 0.800 2.431
H -2.172 -2.545 0.546
C 2.272 0.576 -0.999
O -2.123 0.559 -0.709
C 0.852 -0.486 3.506
O -1.463 -0.176 1.362
C -0.323 1.609 -3.638
C 0.772 0.852 -0.934
N 0.325 1.620 2.639

Rotational constants (GHz): 0.435, 0.243, 0.206

O=C(O[C@@H]1CC[C@@H]2CCCC[C@]23NCC[C@@H]3O1)[C@@H]1CCCN1, C17H28N2O3

50
C17H28N2O3
H -3.089 -5.159 2.899
C -2.309 -3.041 1.504
H 4.340 1.258 0.639
C 1.218 3.069 -2.398
H 2.605 -1.065 1.260
H -1.492 -3.782 1.481
H -4.491 -4.304 3.570
H -0.228 2.266 -1.054
H 2.625 4.904 0.174
H 2.782 0.401 -1.626
C -1.654 -1.714 1.228
N 2.982 1.133 -0.956
C 1.507 4.321 -1.581
C -3.393 -3.479 0.508
H 0.595 0.840 1.352
H -1.756 0.218 -2.110
C -0.627 -0.416 -0.428
H 2.777 0.434 2.166
C 2.623 0.019 1.171
C 1.935 2.878 0.408
H 0.479 3.291 -3.170
C 1.291 0.486 0.587
C 0.691 1.912 -1.540
H 2.618 2.669 1.234
C 2.472 4.018 -0.444
N -3.017 -3.031 2.768
H 1.220 0.132 -2.658
H 0.568 4.699 -1.164
H -4.499 -5.321 0.999
C -3.751 -4.290 2.772
H -3.887 -2.605 0.089
H -1.021 0.425 0.145
C 3.693 0.515 0.172
C -0.767 -0.200 -1.915
H -2.399 -2.911 3.558
C 0.329 0.724 -2.446
H 3.441 3.728 -0.854
H -2.967 -4.045 -0.317
H -0.717 -1.168 -2.415
H -5.349 -3.831 1.392
H 0.982 3.171 0.860
H 0.004 1.119 -3.410
O -1.370 -0.899 2.065
O -1.383 -1.575 -0.088
H 2.129 2.743 -2.906
H 1.906 5.105 -2.226
H 4.331 -0.286 -0.194
C 1.696 1.597 -0.408
O 0.702 -0.641 -0.065
C -4.372 -4.308 1.372

Rotational constants (GHz): 0.705, 0.132, 0.124